Geometry and vibrations, computed (isolated molecules, Å, at the energy minimum)

CO[C@@]1(F)O[C@@H](O)O[C@@H]1N, C4H8FNO4:

18
C4H8FNO4
H 0.036 -1.737 -0.862
H 2.102 1.392 -0.062
C 1.833 0.367 0.185
H 0.018 -0.972 -3.074
H -2.408 1.248 1.404
F -0.753 1.406 -0.461
C 0.184 -0.684 -1.090
O 1.589 -0.383 -0.975
H -1.286 0.392 2.494
H -0.277 0.578 -2.594
C -2.035 0.275 1.714
O 0.624 0.338 0.931
N -0.384 -0.396 -2.351
H -2.853 -0.338 2.072
O 2.855 -0.143 0.926
H 2.653 -1.066 1.107
C -0.411 0.156 0.038
O -1.487 -0.431 0.597

Harmonic vibrations (cm^-1): 50, 81, 92, 170, 206, 264, 282, 340, 348, 412, 433, 494, 558, 584, 649, 716, 750, 797, 825, 944, 990, 1047, 1062, 1074, 1162, 1189, 1194, 1201, 1258, 1272, 1301, 1345, 1364, 1387, 1465, 1480, 1505, 1506, 1521, 1667, 3062, 3105, 3110, 3144, 3177, 3543, 3638, 3810
Zero-point energy: 88.0 kcal/mol
Entropy at 298.15 K (vibrations below 60 cm^-1 counted as 60): 410.1 J/(mol K)
Rotational constants (GHz): 1.878, 1.258, 0.910

CO[C@@]1(F)O[C@@H](O)O[C@H]1N, C4H8FNO4:

18
C4H8FNO4
O -0.131 -0.676 -1.931
O 0.232 1.075 -0.556
C -0.470 1.420 2.081
C -0.525 -1.092 -0.644
H -1.475 -1.610 -0.748
H -1.377 1.987 1.888
C -0.687 0.254 0.061
N 0.535 -1.846 -0.008
F -1.946 0.748 -0.200
H 2.067 -0.596 -0.953
H 0.407 -1.846 0.995
H 0.402 1.986 1.763
H -0.400 1.184 3.137
O -0.514 0.161 1.404
C 0.712 0.435 -1.743
H 0.604 1.113 -2.581
O 2.030 0.103 -1.623
H 0.535 -2.800 -0.341

Harmonic vibrations (cm^-1): 76, 94, 160, 175, 201, 257, 302, 372, 391, 449, 529, 535, 576, 608, 656, 729, 803, 846, 914, 960, 1011, 1054, 1065, 1080, 1124, 1157, 1171, 1189, 1226, 1257, 1290, 1352, 1370, 1395, 1443, 1485, 1493, 1505, 1522, 1637, 3062, 3108, 3146, 3171, 3175, 3518, 3611, 3699
Zero-point energy: 88.6 kcal/mol
Entropy at 298.15 K (vibrations below 60 cm^-1 counted as 60): 396.8 J/(mol K)
Rotational constants (GHz): 2.114, 1.144, 1.113